One bond to hydrogen stretched or pressed, computed positions (bohr) and forces (hartree/bohr, ±0.00018). Atoms in the order of the SMILES, hydrogens last

molecule,bond,relaxed length (bohr),length (bohr),"force on H, away from its neighbour (hartree/bohr)",energy above the relaxed shape (hartree)
COC[C@@H](C#N)[S@@](C)=O,C1–H10,2.051,1.806,0.1262,0.0136

COC[C@@H](C#N)[S@@](C)=O

C1: at (-2.680, -2.744, -2.707); force (-0.0222, -0.0104, 0.1180)
O2: at (-0.696, -1.462, -1.465); force (0.0007, 0.0003, 0.0029)
C3: at (-0.959, -1.600, 1.170); force (0.0001, 0.0004, -0.0003)
C4: at (1.233, -0.240, 2.424); force (0.0005, -0.0001, -0.0003)
C5: at (3.703, -0.974, 1.465); force (0.0001, 0.0000, -0.0001)
N6: at (5.692, -1.463, 0.701); force (-0.0004, 0.0002, 0.0003)
S7: at (0.870, 3.257, 2.340); force (-0.0002, 0.0001, -0.0003)
C8: at (1.591, 3.813, -0.924); force (0.0000, -0.0005, 0.0000)
O9: at (-1.876, 3.673, 2.667); force (0.0001, 0.0000, 0.0001)
H10: at (-2.372, -2.606, -4.481); force (0.0217, 0.0099, -0.1239)
H11: at (-4.508, -1.895, -2.254); force (-0.0002, -0.0004, 0.0018)
H12: at (-2.715, -4.740, -2.173); force (-0.0005, 0.0002, 0.0017)
H13: at (-0.965, -3.574, 1.799); force (0.0000, 0.0000, -0.0001)
H14: at (-2.708, -0.688, 1.800); force (0.0002, -0.0001, -0.0002)
H15: at (1.164, -0.630, 4.447); force (-0.0001, -0.0001, 0.0001)
H16: at (3.532, 3.244, -1.297); force (0.0000, 0.0000, 0.0001)
H17: at (0.272, 2.767, -2.095); force (0.0001, 0.0002, 0.0001)
H18: at (1.383, 5.840, -1.178); force (0.0001, 0.0003, 0.0000)